# Reaction energies, computed (isolated molecules, 298.15 K, from a machine-learned potential, ±0.6 kcal/mol)

| reaction | reaction enthalpy (kcal/mol) | ΔG (kcal/mol) | log10 K |
| --- | --- | --- | --- |
| CC(=O)OCCCCS + C → CCCS + CCOC(C)=O | 2.8 | -0.6 | 0.4 |